# Spring of single atoms of O, O25, calculated

Start (Å):
O (2.08, 0.02, 0.04); O (1.46, 1.13, 0.21); O (0.50, 1.98, 0.57); O (-0.71, 1.78, 0.77); O (-1.54, 0.96, 1.01); O (-1.84, -0.15, 1.25); O (-1.39, -1.32, 1.48); O (-0.41, -1.89, 1.78); O (0.75, -1.79, 2.06); O (1.62, -0.92, 2.21); O (1.90, 0.36, 2.57); O (1.38, 1.46, 2.86); O (0.24, 1.78, 3.11); O (-0.98, 1.67, 3.35); O (-1.81, 0.85, 3.57); O (-1.84, -0.44, 3.78); O (-1.21, -1.44, 4.08); O (-0.17, -1.90, 4.24); O (1.19, -1.54, 4.65); O (1.81, -0.51, 4.82); O (1.70, 0.72, 5.03); O (1.09, 1.72, 5.36); O (-0.10, 1.86, 5.61); O (-1.22, 1.39, 5.86); O (-1.84, 0.48, 6.17)

Relaxed: 5 O3 and 5 O2
Energy released: 6115 kJ/mol, ±2%

Relaxed positions (Å):
O 3.04 -1.62 -0.59
O 2.97 -0.42 -0.68
O 0.34 0.78 0.47
O -0.75 1.22 0.97
O -1.76 0.46 0.90
O -3.49 -2.10 0.70
O -2.32 -2.54 0.47
O -1.58 -2.78 1.47
O 1.52 -2.75 2.58
O 1.38 -1.64 2.12
O 2.93 1.12 2.04
O 2.47 2.16 2.58
O 1.31 2.07 3.11
O -1.64 2.01 3.83
O -2.79 2.39 3.87
O -3.14 -0.80 3.51
O -2.23 -1.34 4.21
O -1.03 -1.12 3.86
O 1.61 -0.36 5.21
O 2.73 -0.11 4.85
O 2.61 3.20 5.60
O 1.46 3.70 5.74
O 0.49 2.89 5.94
O -2.04 1.42 7.05
O -1.45 0.45 6.63

Heated to 2200 K, 1.5 ps at each temperature: 3 O3, 7 O2 and 2 O

---

# Table of single atoms of C and O, C18O4

Start (Å):
C -2.73 -1.88 0.07
C -1.52 -1.95 0.04
C -0.08 -1.84 -0.03
C 1.13 -1.85 0.02
C 2.53 -1.92 0.04
C 2.86 -0.79 -0.05
C 2.75 0.47 0.02
C 2.82 1.89 0.04
C 1.39 1.84 0.03
C 0.13 1.87 0.02
C -1.15 1.95 0.02
C -2.56 1.94 0.00
C -2.81 0.82 -0.02
C -2.80 -0.60 -0.01
O -2.80 -1.87 -1.47
O -2.73 -1.90 -2.92
C -2.78 1.90 -1.48
C -2.80 1.82 -2.79
O 2.94 -1.75 -1.46
O 2.81 -2.02 -2.84
C 2.84 1.91 -1.32
C 2.76 1.81 -2.79

Relaxed: C18 and 2 O2
Energy released: 2141 kJ/mol, ±2%

Relaxed positions (Å):
C -2.04 -1.94 0.77
C -1.20 -2.51 1.48
C -0.03 -2.77 2.06
C 1.17 -2.36 2.12
C 2.24 -1.66 1.94
C 2.72 -0.63 1.30
C 2.92 0.39 0.59
C 2.54 1.35 -0.27
C 1.53 1.86 -1.00
C 0.21 1.75 -1.35
C -0.97 1.50 -1.56
C -2.30 1.05 -1.70
C -2.58 -0.07 -0.88
C -2.48 -1.01 -0.10
O -1.14 -1.08 -3.84
O -1.77 -0.54 -4.72
C -3.20 1.61 -2.55
C -4.02 2.11 -3.39
O 1.46 -1.34 -1.93
O 0.61 -1.75 -1.16
C 2.82 2.53 -1.14
C 3.71 3.38 -1.55